## Geometry, computed (isolated molecules, Å, at the energy minimum)

25
C10H11F3O
C 1.829 -0.478 0.650
C -1.522 2.068 -1.775
F 1.925 -0.309 3.481
C 0.638 -0.111 1.516
H 0.787 -1.822 2.872
H 0.651 0.973 1.662
H -0.714 -1.610 0.772
H 2.589 -2.144 -0.026
C -0.697 -0.525 0.881
C -0.831 0.030 -2.883
C -1.257 1.344 -2.923
H 1.762 0.057 -0.299
H -1.504 -0.249 1.558
H -0.321 -1.600 -1.588
O 1.792 -1.887 0.437
H -1.861 3.090 -1.852
H -1.555 1.997 0.362
C -0.661 -0.575 -1.642
F -0.249 -0.329 3.687
H -0.642 -0.501 -3.805
C -0.915 0.120 -0.460
H 2.752 -0.188 1.154
F -1.426 1.937 -4.118
C 0.775 -0.734 2.886
C -1.346 1.445 -0.546

Structure: OC[C@@H](Cc1ccc(F)cc1)C(F)F

32
C15H15FO
H 1.253 -0.557 -3.426
C -2.668 -2.097 1.848
C -1.434 -1.693 2.321
C 2.076 2.066 1.243
H 0.413 -2.140 -1.784
C 0.496 -1.439 -0.950
H 0.565 -1.175 1.763
C 1.036 2.911 1.615
H -1.331 1.802 -0.543
H 1.467 -1.610 -0.483
C 1.473 0.150 -2.628
C -1.863 -2.112 -0.393
C -0.602 -1.705 0.042
H 1.583 2.080 -2.527
H -1.291 -1.536 3.380
C 0.659 1.022 -0.423
C -0.191 2.814 0.969
H 3.035 2.137 1.738
H 1.181 3.640 2.400
C -0.405 -1.498 1.407
O 1.440 1.432 -3.222
H 2.476 -0.080 -2.250
H -0.540 0.160 -1.943
H 2.705 0.475 -0.040
C 1.887 1.130 0.233
C -0.374 1.877 -0.043
H -2.033 -2.280 -1.449
C -2.906 -2.312 0.503
C 0.449 -0.007 -1.509
F -3.670 -2.288 2.724
H -3.884 -2.633 0.176
H -1.005 3.465 1.252

Structure: OC[C@@H](Cc1ccc(F)cc1)c1ccccc1